Geometry and vibrations (computed, isolated molecules, Å, at the energy minimum):

CN(C)[C@H](Cc1nnns1)N1[C@H](C(N)=O)NC[C@H]1S, C9H17N7OS2:

36
C9H17N7OS2
C 2.32 0.22 2.40
N 0.97 0.38 1.92
C 0.40 1.66 2.31
C 0.84 0.09 0.50
C 1.34 1.24 -0.39
C 1.72 0.82 -1.77
N 2.53 -0.19 -2.00
N 2.75 -0.36 -3.33
N 2.15 0.47 -4.10
S 1.23 1.56 -3.21
N -0.56 -0.25 0.27
C -1.07 -0.48 -1.10
C -1.80 0.77 -1.62
N -2.96 0.50 -2.25
O -1.34 1.89 -1.50
N -1.98 -1.62 -1.03
C -2.37 -1.66 0.38
C -1.08 -1.30 1.11
S 0.05 -2.78 1.15
H 2.32 0.32 3.49
H 2.69 -0.78 2.15
H 3.03 0.96 2.00
H -0.59 1.77 1.86
H 0.31 1.69 3.39
H 1.02 2.52 2.00
H 1.48 -0.78 0.31
H 0.60 2.03 -0.43
H 2.25 1.63 0.08
H -0.27 -0.70 -1.81
H -3.48 1.26 -2.64
H -3.29 -0.45 -2.27
H -1.44 -2.46 -1.22
H -2.77 -2.64 0.65
H -3.12 -0.89 0.57
H -1.20 -0.97 2.13
H -0.70 -3.48 2.01

Frequencies (harmonic, cm-1): 31, 33, 45, 71, 78, 84, 96, 134, 148, 157, 182, 194, 212, 240, 249, 263, 282, 308, 335, 354, 364, 392, 414, 437, 480, 503, 513, 556, 578, 608, 623, 655, 662, 708, 725, 734, 757, 764, 841, 868, 889, 923, 938, 940, 968, 980, 998, 1037, 1062, 1068, 1074, 1086, 1109, 1124, 1129, 1151, 1178, 1192, 1204, 1221, 1245, 1265, 1272, 1286, 1294, 1325, 1327, 1339, 1352, 1374, 1389, 1413, 1419, 1441, 1459, 1467, 1472, 1483, 1492, 1494, 1507, 1512, 1527, 1586, 1755, 2705, 2944, 2962, 2997, 3041, 3049, 3053, 3076, 3076, 3127, 3130, 3136, 3145, 3159, 3512, 3578, 3729
Zero-point energy: 7.803 eV
Entropy at 298.15 K (vibrations below 60 cm^-1 counted as 60): 597.9 J/(mol K)
Rotational constants (GHz): 0.399, 0.279, 0.231

CN(C)[C@H](Cc1nnns1)N1[C@H](S)CN[C@@H]1C(N)=O, C9H17N7OS2:

36
C9H17N7OS2
C -2.66 -1.46 1.10
N -1.22 -1.37 0.86
C -0.68 -2.70 0.65
C -0.91 -0.38 -0.18
C -0.64 -0.99 -1.56
C -0.57 0.09 -2.58
N -1.64 0.57 -3.18
N -1.35 1.59 -4.02
N -0.11 1.90 -4.09
S 0.82 0.93 -3.09
N 0.16 0.55 0.21
C -0.32 1.67 1.01
S -1.21 2.91 0.04
C 0.96 2.15 1.67
N 1.66 0.91 2.01
C 1.33 -0.00 0.91
C 2.50 -0.15 -0.08
N 3.64 0.44 0.30
O 2.36 -0.78 -1.12
H -3.21 -1.85 0.24
H -2.83 -2.12 1.95
H -3.06 -0.47 1.35
H 0.38 -2.66 0.39
H -0.79 -3.27 1.57
H -1.20 -3.25 -0.15
H -1.79 0.25 -0.30
H 0.29 -1.55 -1.56
H -1.47 -1.64 -1.83
H -1.04 1.36 1.78
H -0.26 3.04 -0.90
H 1.55 2.72 0.95
H 0.78 2.77 2.55
H 1.26 0.54 2.86
H 1.13 -0.99 1.32
H 4.45 0.35 -0.28
H 3.67 0.90 1.20

Frequencies (harmonic, cm-1): 19, 30, 40, 55, 67, 76, 84, 136, 153, 164, 185, 212, 234, 250, 263, 278, 294, 317, 338, 355, 377, 398, 408, 432, 484, 492, 520, 545, 594, 613, 623, 664, 671, 684, 724, 728, 742, 777, 842, 882, 891, 929, 943, 958, 973, 994, 1006, 1046, 1053, 1070, 1077, 1094, 1113, 1122, 1130, 1152, 1172, 1189, 1200, 1239, 1247, 1271, 1279, 1295, 1299, 1308, 1328, 1351, 1366, 1379, 1397, 1412, 1432, 1450, 1464, 1471, 1481, 1482, 1496, 1499, 1510, 1512, 1530, 1590, 1751, 2685, 2962, 2963, 2974, 3057, 3066, 3072, 3074, 3077, 3081, 3125, 3131, 3144, 3157, 3530, 3578, 3728
Zero-point energy: 7.817 eV
Entropy at 298.15 K (vibrations below 60 cm^-1 counted as 60): 597.6 J/(mol K)
Rotational constants (GHz): 0.376, 0.289, 0.266

CN(C)[C@](Cc1nnon1)(c1nnns1)S(C)(=O)=O, C7H11N7O3S2:

30
C7H11N7O3S2
C -0.63 1.99 -1.50
N -0.85 1.10 -0.36
C -2.29 0.81 -0.25
C 0.07 -0.00 -0.22
C -0.36 -1.02 0.86
C -0.51 -0.42 2.21
N 0.55 -0.01 3.00
N 0.08 0.41 4.08
O -1.31 0.27 4.03
N -1.64 -0.26 2.84
C 1.44 0.52 0.14
N 2.50 -0.23 0.19
N 3.58 0.46 0.65
N 3.35 1.68 0.95
S 1.76 2.09 0.69
S 0.20 -0.96 -1.83
C 1.09 -2.46 -1.54
O -1.16 -1.30 -2.15
O 0.98 -0.16 -2.73
H 0.43 2.14 -1.69
H -1.08 1.60 -2.41
H -1.09 2.95 -1.26
H -2.79 1.78 -0.21
H -2.67 0.25 -1.10
H -2.52 0.29 0.67
H 0.42 -1.77 0.93
H -1.29 -1.50 0.56
H 1.21 -2.88 -2.54
H 2.05 -2.23 -1.09
H 0.49 -3.13 -0.92

Frequencies (harmonic, cm-1): 26, 51, 63, 72, 82, 119, 137, 158, 167, 195, 212, 214, 240, 245, 263, 277, 294, 310, 332, 351, 379, 382, 423, 470, 509, 540, 573, 617, 644, 664, 682, 693, 719, 734, 749, 762, 821, 887, 934, 950, 970, 980, 988, 1016, 1049, 1062, 1077, 1092, 1118, 1134, 1171, 1191, 1207, 1230, 1269, 1302, 1320, 1337, 1343, 1368, 1372, 1452, 1458, 1462, 1466, 1473, 1485, 1486, 1495, 1516, 1521, 1536, 1597, 3022, 3042, 3060, 3085, 3099, 3114, 3146, 3162, 3163, 3173, 3190
Zero-point energy: 5.811 eV
Entropy at 298.15 K (vibrations below 60 cm^-1 counted as 60): 573.5 J/(mol K)
Rotational constants (GHz): 0.444, 0.318, 0.252